Conformers (computed, isolated molecules, atoms numbered as in the SMILES, hydrogens last, machine-learned potential, ±0.1 kcal/mol)

C(=C\[C@@H]1CCc2ncnnc2CC1)/c1ccc2cccnc2n1

conformer  shape                                  relative energy (kcal/mol)
1          C1-C2-C3-C4 122°; C2-C1-C14-C15 179°   0.00
2          C1-C2-C3-C4 130°; C2-C1-C14-C15 -173°  0.07
3          C1-C2-C3-C4 3°; C2-C1-C14-C15 180°     0.11
4          C1-C2-C3-C4 -116°; C2-C1-C14-C15 177°  0.13

C(=C/[C@@H]1CNC[C@@H]2CCC[C@H]21)/c1ccncc1

conformer  shape                                                                                                   relative energy (kcal/mol)
1          C1-C2-C3-C4 -111°; C2-C1-C12-C13 40°; C2 on C3 equatorial; C8 on C7 equatorial; C10 on C11 equatorial   0.00
2          C1-C2-C3-C4 -116°; C2-C1-C12-C13 -46°; C2 on C3 equatorial; C8 on C7 equatorial; C10 on C11 equatorial  0.56
3          C1-C2-C3-C4 90°; C2-C1-C12-C13 111°; C2 on C3 equatorial; C8 on C7 equatorial; C10 on C11 equatorial    3.37
4          C1-C2-C3-C4 38°; C2-C1-C12-C13 -108°; C2 on C3 equatorial; C8 on C7 equatorial; C10 on C11 equatorial   4.30

C(=C/[C@@H]1CNC[C@H]2CCC[C@@H]21)/c1ccncc1

conformer  shape                                                                                               relative energy (kcal/mol)
1          C1-C2-C3-C4 -142°; C2-C1-C12-C13 58°; C2 on C3 axial; C8 on C7 equatorial; C10 on C11 equatorial    0.00
2          C1-C2-C3-C4 -125°; C2-C1-C12-C13 142°; C2 on C3 axial; C8 on C7 equatorial; C10 on C11 equatorial   0.28
3          C1-C2-C3-C4 -107°; C2-C1-C12-C13 -141°; C2 on C3 axial; C8 on C7 equatorial; C10 on C11 equatorial  0.59
4          C1-C2-C3-C4 -139°; C2-C1-C12-C13 56°; C2 on C3 axial; C8 on C7 equatorial; C10 on C11 equatorial    1.11
5          C1-C2-C3-C4 12°; C2-C1-C12-C13 110°; C2 on C3 axial; C8 on C7 equatorial; C10 on C11 equatorial     4.88

C(=C/[C@@H]1CNC[C@H]2CCC[C@H]21)/c1ccncc1

conformer  shape                                                                                         relative energy (kcal/mol)
1          C1-C2-C3-C4 -137°; C2-C1-C12-C13 147°; C2 on C3 axial; C8 on C7 equatorial; C10 on C11 axial  0.00
2          C1-C2-C3-C4 -111°; C2-C1-C12-C13 42°; C2 on C3 axial; C8 on C7 equatorial; C10 on C11 axial   1.00
3          C1-C2-C3-C4 -135°; C2-C1-C12-C13 144°; C2 on C3 axial; C8 on C7 equatorial; C10 on C11 axial  1.31
4          C1-C2-C3-C4 -104°; C2-C1-C12-C13 37°; C2 on C3 axial; C8 on C7 equatorial; C10 on C11 axial   1.68
5          C1-C2-C3-C4 -119°; C2-C1-C12-C13 -133°                                                        2.94

C(=C/[C@@H]1CNCN[C@@H]2CCCS[C@@H]12)/[C@@H]1CC[C@@H]2CCCN[C@@H]21

conformer  shape                                  relative energy (kcal/mol)
1          C1-C2-C3-C4 -83°; C2-C1-C14-C15 -140°  0.00
2          C1-C2-C3-C4 -80°; C2-C1-C14-C15 -134°  0.01
3          C1-C2-C3-C4 71°; C2-C1-C14-C15 -137°   1.01
4          C1-C2-C3-C4 98°; C2-C1-C14-C15 -146°   1.10

C(=C/[C@H]1CC[C@@H]2CCCN[C@H]21)/[C@@H]1CNCN[C@@H]2CCCS[C@@H]12

conformer  shape                                                                                                                           relative energy (kcal/mol)
1          C1-C2-C3-C4 121°; C2-C1-C12-C13 -125°; C5 on C6 equatorial; C3 on C11 equatorial; N16 on C17 equatorial; C12 on C22 equatorial  0.00
2          C1-C2-C3-C4 124°; C2-C1-C12-C13 66°; C5 on C6 equatorial; C3 on C11 equatorial; N16 on C17 equatorial; C12 on C22 equatorial    3.20
3          C1-C2-C3-C4 157°; C2-C1-C12-C13 -109°; C5 on C6 equatorial; C3 on C11 equatorial; N16 on C17 equatorial; C12 on C22 equatorial  3.59
4          C1-C2-C3-C4 67°; C2-C1-C12-C13 34°; C5 on C6 equatorial; C3 on C11 equatorial; N16 on C17 equatorial; C12 on C22 equatorial     5.39
5          C1-C2-C3-C4 129°; C2-C1-C12-C13 67°; C5 on C6 equatorial; C3 on C11 equatorial; N16 on C17 equatorial; C12 on C22 equatorial    6.75